Isomers (calculated, isolated molecules, 298.15 K):

C11H8F2N4 (±0.3 kcal/mol)

| isomer | relative enthalpy (kcal/mol) |
| --- | --- |
| FC(F)c1ccc(/C=N\c2nccnn2)cc1 | 5.1 |
| FC(F)c1ccc(/C=N/c2nccnn2)cc1 | 0.0 |

C11H15N (±0.5 kcal/mol)

| isomer | relative enthalpy (kcal/mol) |
| --- | --- |
| C=C[C@H](C#N)C[C@@H](C=C)C1CC1 | 49.4 |
| C=CC[C@H](C=C)C[C@@H](C#N)C=C | 44.0 |
| C=CC(C=C)C[C@H](C=C)CC#N | 43.6 |
| C=C[C@H](C#N)C[C@@H](C=C)C(=C)C | 40.6 |
| CCC(=N)CCc1ccccc1 | 0.0 |

C12H10F3NO2 (±0.8 kcal/mol)

| isomer | relative enthalpy (kcal/mol) |
| --- | --- |
| O=C(C[C@H]1CO1)/N=C/c1ccc(C(F)(F)F)cc1 | 35.6 |
| COC(=O)/C=C/C=N/c1ccc(C(F)(F)F)cc1 | 17.2 |
| CC(=O)/C=N/C(=O)Cc1ccc(C(F)(F)F)cc1 | 11.2 |
| N#C[C@H](O)CC(=O)Cc1ccc(C(F)(F)F)cc1 | 10.8 |
| N#CC[C@H](O)C(=O)Cc1ccc(C(F)(F)F)cc1 | 7.1 |
| O=C(O)C/C=C/C=N/c1ccc(C(F)(F)F)cc1 | 6.8 |
| NC(=O)[C@H](C=O)/C=C/c1ccc(C(F)(F)F)cc1 | 4.7 |
| NC(=O)/C=C/C(=O)Cc1ccc(C(F)(F)F)cc1 | 0.0 |

C14H22N2O2 (±0.8 kcal/mol)

| isomer | relative enthalpy (kcal/mol) |
| --- | --- |
| COc1ccccc1/C(=N\OC(C)(C)C)N(C)C | 29.9 |
| OCCOCC[C@]1(CNc2ccccc2)CCN1 | 19.9 |
| CCCc1c(C(C)(C)/C=N/O)cc(O)c(N)c1C | 10.2 |
| CN(C)C1(O[C@H](O)c2ccccc2)CCNCC1 | 0.0 |

C11H8F3N5O2 (±0.9 kcal/mol)

| isomer | relative enthalpy (kcal/mol) |
| --- | --- |
| Cc1cc(C(F)(F)F)cc(C=O)c1NC(=O)c1nn[nH]n1 | 31.8 |
| O=C(Nc1cccnc1)Nc1nccnc1OC(F)(F)F | 0.0 |

C14H13NO2 (±0.3 kcal/mol)

| isomer | relative enthalpy (kcal/mol) |
| --- | --- |
| C=C/C=C(\C(=O)CC#N)c1ccc(OC)cc1 | 1.2 |
| C=C/C=C(/C(=O)CC#N)c1ccc(OC)cc1 | 0.0 |